Relaxed molecules, calculated positions (Å). Atoms in no particular order

atom x y z
H1 -0.084 1.387 1.134
C2 -1.156 -0.068 0.139
C3 -2.263 -0.573 -0.344
H4 -2.087 0.445 -2.217
H5 -3.766 0.168 -1.687
C6 -0.043 0.442 0.602
C7 -2.759 -0.248 -1.717
H8 3.268 0.356 -0.387
F9 -2.829 -1.410 -2.480
H10 -2.863 -1.250 0.252
H11 2.323 1.764 0.277
C12 1.285 -0.190 0.452
C13 2.287 -0.040 1.569
H14 1.289 -1.127 -0.084
H15 1.981 0.531 2.431
H16 2.925 -0.883 1.781
C17 2.492 0.697 0.278

Bonds of each atom but hydrogen, with their lengths:
C2: C3 1.309, C6 1.309
C3: C2 1.309, C7 1.496, H10 1.083
C6: H1 1.085, C2 1.309, C12 1.478
C7: C3 1.496, H4 1.087, H5 1.090, F9 1.392
F9: C7 1.392
C12: C6 1.478, C13 1.508, H14 1.079, C17 1.508
C13: C12 1.508, H15 1.078, H16 1.078, C17 1.501
C17: H8 1.077, H11 1.080, C12 1.508, C13 1.501

Double bonds: C2=C3, C2=C6

SMILES: FCC=C=CC1CC1

Atoms in the order of the SMILES: F9, C7, C3, C2, C6, C12, C17, C13

atom x y z
H1 -0.696 0.267 1.298
C2 0.571 -1.672 -0.047
H3 -1.038 3.530 0.907
P4 -1.695 1.592 -0.464
H5 -2.328 2.570 1.670
C6 -0.298 0.752 0.404
C7 -1.956 2.966 0.727
H8 0.086 3.029 -1.372
C9 -0.588 -3.688 0.529
H10 2.590 -4.316 0.540
C11 -0.782 2.502 -1.769
O12 2.962 0.581 -0.110
H13 -1.462 3.225 -2.217
C14 1.768 0.631 0.022
H15 -0.461 1.823 -2.556
C16 -0.627 -2.344 0.183
H17 -2.707 3.649 0.331
C18 1.754 -2.394 0.079
H19 2.709 -1.917 -0.085
C20 0.572 -0.226 -0.440
H21 0.404 -0.121 -1.514
N22 0.939 1.499 0.675
H23 -1.508 -4.228 0.713
C24 1.681 -3.738 0.432
N25 0.540 -4.392 0.657
H26 -1.577 -1.834 0.092
H27 1.151 2.250 1.312

Bonds of each atom but hydrogen, with their lengths:
C2: C16 1.393, C18 1.392, C20 1.498
P4: C6 1.847, C7 1.837, C11 1.834
C6: H1 1.092, P4 1.847, C20 1.557, N22 1.470
C7: H3 1.092, P4 1.837, H5 1.088, H17 1.090
C9: C16 1.388, H23 1.083, N25 1.336
C11: P4 1.834, H8 1.090, H13 1.089, H15 1.088
O12: C14 1.202
C14: O12 1.202, C20 1.542, N22 1.366
C16: C2 1.393, C9 1.388, H26 1.082
C18: C2 1.392, H19 1.080, C24 1.392
C20: C2 1.498, C6 1.557, C14 1.542, H21 1.092
N22: C6 1.470, C14 1.366, H27 1.007
C24: H10 1.083, C18 1.392, N25 1.334
N25: C9 1.336, C24 1.334

Double bond: O12=C14
Aromatic bonds: C2:C16, C2:C18, C9:C16, C9:N25, C18:C24, C24:N25

SMILES: CP(C)[C@@H]1NC(=O)[C@H]1c1ccncc1

Atoms in the order of the SMILES: C7, P4, C11, C6, N22, C14, O12, C20, C2, C16, C9, N25, C24, C18

atom x y z
C1 -2.293 1.148 -1.702
C2 -1.794 1.980 -0.718
N3 1.984 1.044 1.091
H4 -0.109 2.346 0.567
H5 2.972 1.257 1.057
C6 1.767 -0.403 1.147
C7 1.571 0.335 -0.128
C8 -0.529 1.716 -0.203
H9 2.333 0.169 -0.880
H10 0.253 -1.027 -2.025
C11 0.218 0.638 -0.669
F12 -3.515 1.395 -2.206
H13 2.642 -1.040 1.200
H14 -0.232 -0.164 1.843
C15 0.594 -0.863 1.974
H16 -2.009 -0.559 -2.957
C17 -1.579 0.067 -2.189
C18 -0.153 -3.318 1.250
C19 -0.317 -0.181 -1.663
H20 -0.454 -4.294 0.959
H21 -2.387 2.813 -0.370
C22 0.170 -2.208 1.591
H23 0.865 -0.849 3.031

Bonds of each atom but hydrogen, with their lengths:
C1: C2 1.382, F12 1.345, C17 1.384
C2: C1 1.382, C8 1.391, H21 1.080
N3: H5 1.011, C6 1.464, C7 1.469
C6: N3 1.464, C7 1.486, H13 1.084, C15 1.507
C7: N3 1.469, C6 1.486, H9 1.083, C11 1.488
C8: C2 1.391, H4 1.080, C11 1.392
C11: C7 1.488, C8 1.392, C19 1.395
F12: C1 1.345
C15: C6 1.507, H14 1.090, C22 1.461, H23 1.091
C17: C1 1.384, H16 1.080, C19 1.390
C18: H20 1.062, C22 1.205
C19: H10 1.082, C11 1.395, C17 1.390
C22: C15 1.461, C18 1.205

Triple bond: C18#C22
Aromatic bonds: C1:C2, C1:C17, C2:C8, C8:C11, C11:C19, C17:C19

SMILES: C#CC[C@@H]1N[C@@H]1c1ccc(F)cc1

Atoms in the order of the SMILES: C18, C22, C15, C6, N3, C7, C11, C8, C2, C1, F12, C17, C19

atom x y z
C1 1.187 2.573 0.483
C2 1.393 0.220 1.910
H3 -2.938 -0.103 -0.149
H4 1.113 3.492 -0.084
H5 3.178 2.979 1.175
C6 0.116 1.687 0.497
H7 -1.861 -2.107 -3.778
C8 -2.333 -0.154 -1.045
C9 -2.503 -1.213 -1.934
P10 0.875 -2.307 2.177
C11 0.219 0.505 1.234
C12 2.467 1.100 1.905
H13 -1.044 2.901 -0.819
C14 2.352 2.284 1.192
O15 -0.571 -2.420 2.308
C16 -0.784 -0.297 -3.345
H17 0.128 1.516 -2.653
O18 1.553 -0.953 2.633
O19 1.411 -2.522 0.708
C20 -1.729 -1.288 -3.085
H21 3.366 0.844 2.445
C22 -1.388 0.839 -1.294
H23 -1.995 2.025 0.375
C24 -1.141 1.946 -0.300
O25 1.725 -3.299 3.053
H26 -0.609 -0.191 1.273
H27 -0.181 -0.348 -4.240
H28 0.690 -2.534 0.072
H29 1.159 -3.953 3.468
H30 -3.240 -1.976 -1.726
C31 -0.616 0.755 -2.454

Bonds of each atom but hydrogen, with their lengths:
C1: H4 1.082, C6 1.390, C14 1.394
C2: C11 1.384, C12 1.388, O18 1.387
C6: C1 1.390, C11 1.397, C24 1.511
C8: H3 1.082, C9 1.393, C22 1.393
C9: C8 1.393, C20 1.389, H30 1.081
P10: O15 1.456, O18 1.581, O19 1.578, O25 1.573
C11: C2 1.384, C6 1.397, H26 1.082
C12: C2 1.388, C14 1.387, H21 1.080
C14: C1 1.394, H5 1.080, C12 1.387
O15: P10 1.456
C16: C20 1.394, H27 1.080, C31 1.389
O18: C2 1.387, P10 1.581
O19: P10 1.578, H28 0.961
C20: H7 1.081, C9 1.389, C16 1.394
C22: C8 1.393, C24 1.508, C31 1.396
C24: C6 1.511, H13 1.091, C22 1.508, H23 1.091
O25: P10 1.573, H29 0.959
C31: C16 1.389, H17 1.083, C22 1.396

Double bond: P10=O15
Aromatic bonds: C1:C6, C1:C14, C2:C11, C2:C12, C6:C11, C8:C9, C8:C22, C9:C20, C12:C14, C16:C20, C16:C31, C22:C31

SMILES: O=P(O)(O)Oc1cccc(Cc2ccccc2)c1

Atoms in the order of the SMILES: O15, P10, O19, O25, O18, C2, C12, C14, C1, C6, C24, C22, C31, C16, C20, C9, C8, C11

atom x y z
N1 0.576 1.249 -0.209
C2 0.348 -1.197 -0.144
C3 1.944 1.182 0.253
O4 -1.376 0.293 -0.843
H5 -0.973 2.509 -0.754
H6 2.592 1.719 -0.440
C7 -1.955 -2.201 0.590
H8 1.138 -1.433 -0.856
C9 -0.721 -2.257 -0.290
C10 -0.231 0.182 -0.424
H11 0.757 -1.243 0.864
Cl12 -1.630 -1.541 2.213
H13 -2.350 -3.204 0.703
H14 2.039 1.644 1.238
O15 -0.622 -3.149 -1.099
H16 0.643 3.070 -1.238
H17 0.142 3.180 0.458
H18 -2.679 -1.545 0.116
H19 2.289 0.157 0.316
C20 0.065 2.583 -0.452

Bonds of each atom but hydrogen, with their lengths:
N1: C3 1.445, C10 1.355, C20 1.449
C2: H8 1.089, C9 1.513, C10 1.522, H11 1.089
C3: N1 1.445, H6 1.090, H14 1.092, H19 1.083
O4: C10 1.224
C7: C9 1.517, Cl12 1.782, H13 1.084, H18 1.086
C9: C2 1.513, C7 1.517, O15 1.208
C10: N1 1.355, C2 1.522, O4 1.224
Cl12: C7 1.782
O15: C9 1.208
C20: N1 1.449, H5 1.084, H16 1.090, H17 1.091

Double bonds: O4=C10, C9=O15

SMILES: CN(C)C(=O)CC(=O)CCl

Atoms in the order of the SMILES: C3, N1, C20, C10, O4, C2, C9, O15, C7, Cl12

atom x y z
O1 -2.010 2.725 0.649
C2 1.222 -2.166 0.620
O3 -2.387 0.456 -0.459
N4 -1.539 3.257 -0.654
H5 -0.443 -0.459 1.936
C6 1.575 0.277 0.286
H7 2.500 0.074 -0.255
C8 -0.699 -0.642 0.892
C9 -1.543 0.485 0.379
O10 -1.177 1.662 1.041
H11 0.561 -3.018 0.460
H12 2.163 -2.366 0.108
H13 -0.113 -0.124 -1.831
O14 -0.583 2.742 -1.138
H15 1.427 -2.086 1.688
O16 -2.240 4.157 -0.992
H17 1.820 0.400 1.341
C18 0.283 -1.043 -1.401
C19 0.598 -0.879 0.084
H20 1.194 -1.304 -1.941
H21 1.168 1.217 -0.083
H22 -0.449 -1.834 -1.563
H23 -1.326 -1.532 0.833

Bonds of each atom but hydrogen, with their lengths:
O1: N4 1.484, O10 1.406
C2: H11 1.090, H12 1.090, H15 1.090, C19 1.527
O3: C9 1.190
N4: O1 1.484, O14 1.189, O16 1.190
C6: H7 1.091, H17 1.090, C19 1.527, H21 1.089
C8: H5 1.090, C9 1.499, C19 1.546, H23 1.090
C9: O3 1.190, C8 1.499, O10 1.399
O10: O1 1.406, C9 1.399
O14: N4 1.189
O16: N4 1.190
C18: H13 1.089, C19 1.527, H20 1.091, H22 1.090
C19: C2 1.527, C6 1.527, C8 1.546, C18 1.527

Double bonds: O3=C9, N4=O14

SMILES: CC(C)(C)CC(=O)OO[N+](=O)[O-]

Atoms in the order of the SMILES: C18, C19, C2, C6, C8, C9, O3, O10, O1, N4, O14, O16

atom x y z
H1 1.016 0.822 -1.016
O2 -1.560 -0.918 0.177
C3 0.263 0.501 -0.317
H4 1.910 3.407 2.450
O5 1.132 2.060 1.175
H6 0.763 -2.778 -1.361
H7 -1.584 -1.109 -2.403
H8 -1.472 -0.399 1.008
H9 -0.256 -3.184 -2.743
C10 0.199 1.120 0.988
C11 -0.235 -2.671 -1.783
C12 1.094 2.695 2.457
H13 -0.942 -3.159 -1.117
H14 0.143 3.202 2.601
H15 0.119 -0.703 -2.618
C16 -0.611 -0.481 -0.648
H17 1.230 1.962 3.247
O18 -0.617 0.831 1.857
C19 -0.591 -1.196 -1.958

Bonds of each atom but hydrogen, with their lengths:
O2: H8 0.984, C16 1.331
C3: H1 1.076, C10 1.446, C16 1.356
O5: C10 1.338, C12 1.431
C10: C3 1.446, O5 1.338, O18 1.227
C11: H6 1.089, H9 1.089, H13 1.087, C19 1.527
C12: H4 1.083, O5 1.431, H14 1.087, H17 1.086
C16: O2 1.331, C3 1.356, C19 1.493
O18: C10 1.227
C19: H7 1.092, C11 1.527, H15 1.088, C16 1.493

Double bonds: C3=C16, C10=O18

SMILES: CC/C(O)=C/C(=O)OC

Atoms in the order of the SMILES: C11, C19, C16, O2, C3, C10, O18, O5, C12

atom x y z
H1 0.840 3.951 -0.678
C2 -0.238 -1.898 0.418
H3 0.263 -4.503 1.213
H4 -0.849 3.450 -0.635
C5 -0.775 -0.464 0.378
O6 -0.660 -1.945 2.767
C7 0.785 1.490 0.381
H8 1.486 2.122 0.915
H9 -1.818 -0.675 -1.556
C10 0.531 1.832 -1.056
C11 -0.058 3.742 -2.545
C12 0.098 3.310 -1.155
H13 1.673 -3.591 1.721
H14 1.469 1.744 -1.617
H15 0.414 0.309 2.069
C16 0.192 0.483 1.023
C17 0.620 -3.774 1.940
H18 -1.699 -0.463 0.964
H19 -0.891 -2.562 -0.159
H20 0.743 -1.951 -0.062
C21 -1.081 -0.073 -1.035
H22 -0.755 1.137 -2.713
C23 -0.491 0.931 -1.682
H24 0.520 -4.167 2.947
N25 -0.170 4.048 -3.653
C26 -0.144 -2.483 1.812

Bonds of each atom but hydrogen, with their lengths:
C2: C5 1.532, H19 1.096, H20 1.093, C26 1.515
C5: C2 1.532, C16 1.499, H18 1.094, C21 1.498
O6: C26 1.211
C7: H8 1.084, C10 1.499, C16 1.333
C10: C7 1.499, C12 1.543, H14 1.096, C23 1.499
C11: C12 1.464, N25 1.155
C12: H1 1.090, H4 1.089, C10 1.543, C11 1.464
C16: C5 1.499, C7 1.333, H15 1.083
C17: H3 1.090, H13 1.091, H24 1.086, C26 1.506
C21: C5 1.498, H9 1.085, C23 1.332
C23: C10 1.499, C21 1.332, H22 1.084
N25: C11 1.155
C26: C2 1.515, O6 1.211, C17 1.506

Double bonds: O6=C26, C7=C16, C21=C23
Triple bond: C11#N25

SMILES: CC(=O)C[C@H]1C=C[C@H](CC#N)C=C1

Atoms in the order of the SMILES: C17, C26, O6, C2, C5, C16, C7, C10, C12, C11, N25, C23, C21